**Bond lengths and angles, computed (gas phase, atoms numbered as in the SMILES, hydrogens last)**

C[C@H]1CC[C@H](N(C)C)[C@H](N)[C@H](S(N)(=O)=O)CC1:

bond	length (Å)
C1-C2	1.525
C2-C3	1.531
C3-C4	1.542
C4-C5	1.535
C5-N6	1.472
N6-C7	1.458
N6-C8	1.460
C5-C9	1.535
C9-N10	1.455
C9-C11	1.548
C11-S12	1.786
S12-N13	1.649
S12=O14	1.431
S12=O15	1.433
C11-C16	1.538
C16-C17	1.528
C17-C2	1.529

angle	value (degrees)
C1-C2-C3	110.2
C1-C2-C17	109.0
C3-C2-C17	113.9
C2-C3-C4	115.3
C3-C4-C5	115.0
C4-C5-N6	111.2
C4-C5-C9	111.1
N6-C5-C9	110.1
C5-N6-C7	110.5
C5-N6-C8	112.5
C7-N6-C8	107.0
C5-C9-N10	110.0
C5-C9-C11	111.1
N10-C9-C11	110.8

C[C@H]1CC[C@H](N(CNO)c2nnc[nH]2)[C@H](C(F)F)S1:

bond	length (Å)
C1-C2	1.520
C2-C3	1.519
C3-C4	1.526
C4-C5	1.525
C5-N6	1.470
N6-C7	1.441
C7-N8	1.463
N8-O9	1.430
N6-C10	1.375
C10:N11	1.311
N11:N12	1.392
N12:C13	1.300
C13:N14	1.369
C5-C15	1.545
C15-C16	1.515
C16-F17	1.361
C16-F18	1.374
C15-S19	1.808
S19-C2	1.815
N14:C10	1.362

angle	value (degrees)
C1-C2-C3	111.8
C1-C2-S19	106.9
C3-C2-S19	110.1
C2-C3-C4	114.0
C3-C4-C5	112.6
C4-C5-N6	112.6
C4-C5-C15	114.3
N6-C5-C15	109.8
C5-N6-C7	125.1
C5-N6-C10	115.3
C7-N6-C10	116.4
N6-C7-N8	110.6
C7-N8-O9	107.9
N6-C10-N11	126.4

C[C@H]1CC[C@H](N(CNO)c2nnc[nH]2)[C@@H](C(F)F)S1:

bond	length (Å)
C1-C2	1.519
C2-C3	1.520
C3-C4	1.523
C4-C5	1.531
C5-N6	1.463
N6-C7	1.446
C7-N8	1.455
N8-O9	1.445
N6-C10	1.373
C10:N11	1.312
N11:N12	1.391
N12:C13	1.299
C13:N14	1.369
C5-C15	1.532
C15-C16	1.518
C16-F17	1.356
C16-F18	1.369
C15-S19	1.818
S19-C2	1.815
N14:C10	1.361

angle	value (degrees)
C1-C2-C3	112.4
C1-C2-S19	107.4
C3-C2-S19	110.3
C2-C3-C4	112.6
C3-C4-C5	113.7
C4-C5-N6	111.9
C4-C5-C15	112.1
N6-C5-C15	111.6
C5-N6-C7	118.1
C5-N6-C10	119.7
C7-N6-C10	120.1
N6-C7-N8	117.0
C7-N8-O9	108.2
N6-C10-N11	126.8